Reaction enthalpies from bond strengths (computed, isolated molecules, 298.15 K, bond dissociation enthalpies in kJ/mol, machine-learned potential, ±3 kJ/mol)

CC(=O)NCOC(=O)c1cccc(C(C)=O)c1 + Br (hydrogen bromide) → CC(=O)Br + CC(=O)NCOC(=O)c1ccccc1: ΔH 12.1 kJ/mol
  broken: C-C in CC(=O)NCOC(=O)c1cccc(C(C)=O)c1 410.3, Br-H in Br (hydrogen bromide) 364.7
  formed: C-Br in CC(=O)Br 290.0, C-H in CC(=O)NCOC(=O)c1ccccc1 472.9